# Conformers, computed (gas phase, atoms numbered as in the SMILES, hydrogens last, from a machine-learned potential, ±0.4 kJ/mol)

## CP(C)c1c(S(N)(=O)=O)ccnc1F

conformer,shape,relative energy (kJ/mol)
1,C1-P2-C4-C5 -150°; C4-C5-S6-N7 65°; C5-S6-N7-H21 -62°,0.00
2,C1-P2-C4-C5 -144°; C4-C5-S6-N7 67°; C5-S6-N7-H21 -93°,3.50
3,C1-P2-C4-C5 -128°; C4-C5-S6-N7 -180°; C5-S6-N7-H21 -116°,19.28
4,C1-P2-C4-C5 -50°; C4-C5-S6-N7 92°; C5-S6-N7-H21 123°,31.61

## Cl[C@H]1CCN(Cc2ccccc2)C1

conformer,shape,relative energy (kJ/mol)
1,C4-N5-C6-C7 -67°; N5-C6-C7-C8 -54°,0.00
2,C4-N5-C6-C7 -177°; N5-C6-C7-C8 62°,0.32
3,C4-N5-C6-C7 177°; N5-C6-C7-C8 -47°,1.65
4,C4-N5-C6-C7 66°; N5-C6-C7-C8 53°,1.75
5,C4-N5-C6-C7 60°; N5-C6-C7-C8 86°,4.62

## C=C(/C=C/Cc1ccccc1)SC

conformer,shape,relative energy (kJ/mol)
1,C1-C2-C3-C4 -167°; C3-C4-C5-C6 117°; C4-C5-C6-C7 128°; C1-C2-S12-C13 -117°,0.00
2,C1-C2-C3-C4 -167°; C3-C4-C5-C6 117°; C4-C5-C6-C7 100°; C1-C2-S12-C13 -117°,0.45
3,C1-C2-C3-C4 168°; C3-C4-C5-C6 1°; C4-C5-C6-C7 -92°; C1-C2-S12-C13 115°,0.94
4,C1-C2-C3-C4 168°; C3-C4-C5-C6 117°; C4-C5-C6-C7 119°; C1-C2-S12-C13 116°,2.26
5,C1-C2-C3-C4 168°; C3-C4-C5-C6 119°; C4-C5-C6-C7 -71°; C1-C2-S12-C13 116°,2.54

## C=C(/C=C\Cc1ccccc1)SC

conformer,shape,relative energy (kJ/mol)
1,C1-C2-C3-C4 -53°; C3-C4-C5-C6 -128°; C4-C5-C6-C7 -102°; C1-C2-S12-C13 134°,0.00
2,C1-C2-C3-C4 -55°; C3-C4-C5-C6 -124°; C4-C5-C6-C7 95°; C1-C2-S12-C13 138°,0.41
3,C1-C2-C3-C4 -58°; C3-C4-C5-C6 -117°; C4-C5-C6-C7 -77°; C1-C2-S12-C13 140°,0.65
4,C1-C2-C3-C4 -64°; C3-C4-C5-C6 -76°; C4-C5-C6-C7 116°; C1-C2-S12-C13 143°,1.79
5,C1-C2-C3-C4 68°; C3-C4-C5-C6 -126°; C4-C5-C6-C7 -109°; C1-C2-S12-C13 -136°,3.05

## FC(F)(F)Oc1cncc2[nH]ncc12

conformer,shape,relative energy (kJ/mol)
1,F1-C2-O5-C6 60°; C2-O5-C6-C7 96°,0.00
2,F1-C2-O5-C6 -61°; C2-O5-C6-C7 0°,1.05

## CO/C(COC(F)(F)F)=N\CC(C)=O

conformer,shape,relative energy (kJ/mol)
1,C1-O2-C3-C4 36°; O2-C3-C4-O5 52°; C3-C4-O5-C6 -174°; C4-O5-C6-F7 -58°; C3-N10-C11-C12 69°,0.00
2,C1-O2-C3-C4 -37°; O2-C3-C4-O5 -45°; C3-C4-O5-C6 -81°; C4-O5-C6-F7 -61°; C3-N10-C11-C12 -69°,0.29
3,C1-O2-C3-C4 -4°; O2-C3-C4-O5 -66°; C3-C4-O5-C6 168°; C4-O5-C6-F7 -64°; C3-N10-C11-C12 -178°,5.45
4,C1-O2-C3-C4 1°; O2-C3-C4-O5 64°; C3-C4-O5-C6 -169°; C4-O5-C6-F7 63°; C3-N10-C11-C12 178°,5.84
5,C1-O2-C3-C4 26°; O2-C3-C4-O5 -73°; C3-C4-O5-C6 167°; C4-O5-C6-F7 56°; C3-N10-C11-C12 71°,6.62